# Reaction thermochemistry, calculated (isolated molecules, 298.15 K, from a machine-learned potential, ±2 kJ/mol)

| reaction | heat of reaction (kJ/mol) | Gibbs energy of reaction (kJ/mol) |
| --- | --- | --- |
| C#CCSCC + ClCl → C#CCSCCCl + Cl | -118 | -117 |
| C#CCSCC + OO → C#CCS(=O)CC + O | -220 | -215 |
| C#CCSCC + ClCl → C#CCSC(C)Cl + Cl | -127 | -124 |
| C#CCSCC + C → C#CC + CCSC | 6 | 0 |
| C#CCSCC + [H][H] → C=CCSCC | -176 | -139 |
| C#CCSCC + C → C#CCSC + CC | 14 | 10 |
| C#CCSCC#N + C → C#CC + CSCC#N | 5 | -1 |
| C#CCSCC#N + ClCl → C#CC(Cl)SCC#N + Cl | -101 | -98 |
| C#CCSCC#N + O → C#CCSCC(N)=O | -83 | -36 |
| C#CCSCC#N + [H][H] → C=CCSCC#N | -180 | -143 |
| C#CCSCC#N + C → C#CCSCC + C#N | 30 | 28 |
| C#CCSCC#N + OO → C#CCS(=O)CC#N + O | -211 | -205 |
| C#CCSCC#N + ClCl → C#CCSC(Cl)C#N + Cl | -89 | -88 |
| C#CCSCC(=O)O + C → C#C + CCSCC(=O)O | 23 | 22 |
| C#CCSCC(=O)O + [H][H] → C=CCSCC(=O)O | -181 | -143 |
| C#CCSCC(=O)O → C#CCSC + O=C=O | -34 | -80 |
| C#CCSCC(=O)O + ClCl → C#CCSC(Cl)C(=O)O + Cl | -99 | -97 |
| C#CCSCC(=O)O + C → C#CCSCC + O=CO | 32 | 23 |
| C#CCSCC(=O)O + OO → C#CCS(=O)CC(=O)O + O | -221 | -213 |
| C#CCSCC(=O)O + ClCl → C#CC(Cl)SCC(=O)O + Cl | -99 | -98 |
| C#CCSCC(=O)O + CO → C#CCSCC(=O)OC + O | -22 | -16 |